Calculated reaction thermochemistry (gas phase, 298.15 K, ±0.4 to 1.1 kcal/mol):

reaction	type	heat of reaction (kcal/mol)
O=[N+]([O-])c1cccnc1CCCc1cccc2c1NCC2 + water, O ⇌ c1ccc(CCCc2cccc3c2NCC3)nc1 + nitric acid, O[N+](=O)[O-]	reverse of the nitration of the aromatic ring with nitric acid	25.7
CCc1cccc2c1NCC2 + 2-ethylpyridine, CCc1ccccn1 ⇌ c1ccc(CCCc2cccc3c2NCC3)nc1 + methane, C	reverse of the exchange of groups with methane	-7.2
O=P(O)(O)Oc1ccc(Cl)cc1Cl + hydrogen chloride, Cl ⇌ O=P(O)(O)Oc1ccc(Cl)cc1 + chlorine, ClCl	reverse of the chlorination of the aromatic ring	26.8
O=P(O)(O)Oc1ccc(Cl)c(Cl)c1 + hydrogen chloride, Cl ⇌ O=P(O)(O)Oc1ccc(Cl)cc1 + chlorine, ClCl	reverse of the chlorination of the aromatic ring	26.7
CC(Cl)C1CN1 ⇌ C=CC1CN1 + hydrogen chloride, Cl	reverse of the addition of hydrogen chloride to the C=C bond	17.7
ClCCC1CN1 ⇌ C=CC1CN1 + hydrogen chloride, Cl	reverse of the addition of hydrogen chloride to the C=C bond	15.3